Computed conformers (gas phase, atoms numbered as in the SMILES, hydrogens last, ±0.1 kcal/mol)

C=CC/C=C\C[SiH3]:

| conformer | shape | ΔE (kcal/mol) |
| --- | --- | --- |
| 1 | C1-C2-C3-C4 118°; C2-C3-C4-C5 115°; C4-C5-C6-Si7 -93° | 0.00 |
| 2 | C1-C2-C3-C4 9°; C2-C3-C4-C5 -106°; C4-C5-C6-Si7 -94° | 0.02 |
| 3 | C1-C2-C3-C4 117°; C2-C3-C4-C5 110°; C4-C5-C6-Si7 92° | 0.16 |
| 4 | C1-C2-C3-C4 -10°; C2-C3-C4-C5 104°; C4-C5-C6-Si7 -108° | 0.16 |
| 5 | C1-C2-C3-C4 -123°; C2-C3-C4-C5 87°; C4-C5-C6-Si7 94° | 0.39 |

CC(=O)C/C=C/C[SiH3]:

| conformer | shape | ΔE (kcal/mol) |
| --- | --- | --- |
| 1 | C1-C2-C4-C5 81°; C2-C4-C5-C6 -116°; C5-C6-C7-Si8 -110° | 0.00 |
| 2 | C1-C2-C4-C5 84°; C2-C4-C5-C6 -113°; C5-C6-C7-Si8 109° | 0.16 |
| 3 | C1-C2-C4-C5 169°; C2-C4-C5-C6 -126°; C5-C6-C7-Si8 108° | 0.21 |
| 4 | C1-C2-C4-C5 167°; C2-C4-C5-C6 -129°; C5-C6-C7-Si8 -108° | 0.26 |
| 5 | C1-C2-C4-C5 -50°; C2-C4-C5-C6 -109°; C5-C6-C7-Si8 -106° | 0.56 |

CN(C)/C=C\C[SiH3]:

| conformer | shape | ΔE (kcal/mol) |
| --- | --- | --- |
| 1 | C1-N2-C4-C5 -160°; C4-C5-C6-Si7 -113° | 0.00 |
| 2 | C1-N2-C4-C5 -13°; C4-C5-C6-Si7 -92° | 0.54 |

CP(C)/C=C/C[SiH3]:

| conformer | shape | ΔE (kcal/mol) |
| --- | --- | --- |
| 1 | C1-P2-C4-C5 -128°; C4-C5-C6-Si7 -104° | 0.00 |
| 2 | C1-P2-C4-C5 132°; C4-C5-C6-Si7 -104° | 0.00 |
| 3 | C1-P2-C4-C5 130°; C4-C5-C6-Si7 107° | 0.01 |
| 4 | C1-P2-C4-C5 18°; C4-C5-C6-Si7 105° | 0.75 |

C[S@](=O)/C=C\C[SiH3]:

| conformer | shape | ΔE (kcal/mol) |
| --- | --- | --- |
| 1 | C1-S2-C4-C5 116°; C4-C5-C6-Si7 -94° | 0.00 |
| 2 | C1-S2-C4-C5 -116°; C4-C5-C6-Si7 98° | 0.07 |
| 3 | C1-S2-C4-C5 125°; C4-C5-C6-Si7 90° | 0.54 |
| 4 | C1-S2-C4-C5 -124°; C4-C5-C6-Si7 -105° | 0.75 |

FC(F)(F)O/C=C\C[SiH3]:

| conformer | shape | ΔE (kcal/mol) |
| --- | --- | --- |
| 1 | F1-C2-O5-C6 -61°; C2-O5-C6-C7 -170°; C6-C7-C8-Si9 -97° | 0.00 |
| 2 | F1-C2-O5-C6 179°; C2-O5-C6-C7 173°; C6-C7-C8-Si9 -96° | 0.01 |
| 3 | F1-C2-O5-C6 -180°; C2-O5-C6-C7 -167°; C6-C7-C8-Si9 92° | 0.04 |
| 4 | F1-C2-O5-C6 60°; C2-O5-C6-C7 -159°; C6-C7-C8-Si9 91° | 0.07 |